## Enthalpies of homolysis (calculated, isolated molecules, 298.15 K, some bonds left out, machine-learned potential, ±1.9 kJ/mol)

### COC(=S)CS(C)=O

bond: radicals formed, enthalpy of homolysis (kJ/mol)
- C-O: [CH3] + CS(=O)CC([O])=S, 259
- C-O: C[O] + CS(=O)C[C]=S, 395
- C-C: CO[C]=S + [CH2]S(C)=O, 369
- C-S: [CH2]C(=S)OC + C[S]=O, 176
- C-S: COC(=S)C[S]=O + [CH3], 230
- C-H: [CH2]OC(=S)CS(C)=O + [H], 416
- C-H: COC(=S)[CH]S(C)=O + [H], 377
- C-H: [CH2]S(=O)CC(=S)OC + [H], 422

### C=CC(=C)S(C)(=O)=O

- C-C: [CH]=C + C=[C]S(C)(=O)=O, 482
- C-S: C=[C]C=C + C[S](=O)=O, 293
- C-S: C=CC(=C)[S](=O)=O + [CH3], 303
- C-H: [CH]=CC(=C)S(C)(=O)=O + [H], 468
- C-H: C=[C]C(=C)S(C)(=O)=O + [H], 425
- C-H: [CH]=C(C=C)S(C)(=O)=O + [H], 467
- C-H: [CH2]S(=O)(=O)C(=C)C=C + [H], 437

### [O-][O+]=Cc1ccccc1

- C-H: [O-][O+]=[C]c1ccccc1 + [H], 456
- C-H: [O-][O+]=Cc1[c]cccc1 + [H], 473
- C-H: [O-][O+]=Cc1c[c]ccc1 + [H], 474
- C-H: [O-][O+]=Cc1cc[c]cc1 + [H], 472

### CCOC1CC(NO)N1

- C-C: [CH3] + [CH2]OC1CC(NO)N1, 376
- C-O: [CH2]C + [O]C1CC(NO)N1, 353
- C-O: CC[O] + ONC1C[CH]N1, 369
- C-N: CCOC1C[CH]N1 + [NH]O, 302
- N-O: CCOC1CC([NH])N1 + [OH], 268
- C-H: [CH2]COC1CC(NO)N1 + [H], 433
- C-H: C[CH]OC1CC(NO)N1 + [H], 399
- C-H: CCO[C]1CC(NO)N1 + [H], 396
- C-H: CCOC1[CH]C(NO)N1 + [H], 433
- C-H: CCOC1C[C](NO)N1 + [H], 407
- N-H: CCOC1CC([N]O)N1 + [H], 347
- O-H: CCOC1CC(N[O])N1 + [H], 320
- N-H: CCOC1CC(NO)[N]1 + [H], 417

### CC(=O)c1ncnn1C

- C-C: [CH3] + Cn1ncnc1[C]=O, 377
- C-C: C[C]=O + Cn1[c]ncn1, 439
- C-N: CC(=O)C1=NC=N[N]1 + [CH3], 418
- C-H: [CH2]C(=O)c1ncnn1C + [H], 401
- C-H: CC(=O)c1n[c]nn1C + [H], 497
- C-H: [CH2]n1ncnc1C(C)=O + [H], 397

### CCNC(=O)OCN

- C-C: [CH3] + [CH2]NC(=O)OCN, 343
- C-N: [CH2]C + [NH]C(=O)OCN, 395
- C-N: CC[NH] + NCO[C]=O, 419
- C-O: CCN[C]=O + NC[O], 412
- C-O: CCNC([O])=O + [CH2]N, 364
- C-N: [CH2]OC(=O)NCC + [NH2], 377
- C-H: [CH2]CNC(=O)OCN + [H], 428
- C-H: C[CH]NC(=O)OCN + [H], 391
- N-H: CC[N]C(=O)OCN + [H], 448
- C-H: CCNC(=O)O[CH]N + [H], 406
- N-H: CCNC(=O)OC[NH] + [H], 431

### CC(N)CCC=O

- C-C: [CH3] + N[CH]CCC=O, 349
- C-N: C[CH]CCC=O + [NH2], 360
- C-C: C[CH]N + [CH2]CC=O, 346
- C-C: [CH2]C(C)N + [CH2]C=O, 349
- C-C: [CH2]CC(C)N + [CH]=O, 349
- C-H: [CH2]C(N)CCC=O + [H], 424
- C-H: C[C](N)CCC=O + [H], 379
- N-H: CC([NH])CCC=O + [H], 423
- C-H: CC(N)[CH]CC=O + [H], 416
- C-H: CC(N)C[CH]C=O + [H], 378
- C-H: CC(N)CC[C]=O + [H], 372

### NC(=O)CSCCO

- C-N: [NH2] + O=[C]CSCCO, 421
- C-C: N[C]=O + [CH2]SCCO, 340
- C-S: [CH2]C(N)=O + OCC[S], 301
- C-S: NC(=O)C[S] + [CH2]CO, 321
- C-C: [CH2]SCC(N)=O + [CH2]O, 343
- C-O: [CH2]CSCC(N)=O + [OH], 397
- N-H: [NH]C(=O)CSCCO + [H], 476
- C-H: NC(=O)[CH]SCCO + [H], 383
- C-H: NC(=O)CS[CH]CO + [H], 396
- C-H: NC(=O)CSC[CH]O + [H], 379
- O-H: NC(=O)CSCC[O] + [H], 450